Conformers (calculated, gas phase, atoms numbered as in the SMILES, hydrogens last, machine-learned potential, ±0.4 kJ/mol):

C=C/C=C(/C(=O)c1ccc(N)cc1)[S@@](C)=O:

conformer	shape	energy above the lowest (kJ/mol)
1	C1-C2-C3-C4 174°; C3-C4-C5-O6 143°; C4-C5-C7-C8 157°; C9-C10-N11-H23 -23°; C3-C4-S14-C15 -91°	0.0
2	C1-C2-C3-C4 179°; C3-C4-C5-O6 -62°; C4-C5-C7-C8 175°; C9-C10-N11-H23 24°; C3-C4-S14-C15 146°	7.2
3	C1-C2-C3-C4 -179°; C3-C4-C5-O6 -95°; C4-C5-C7-C8 12°; C9-C10-N11-H23 158°; C3-C4-S14-C15 132°	7.9
4	C1-C2-C3-C4 -179°; C3-C4-C5-O6 -91°; C4-C5-C7-C8 -173°; C9-C10-N11-H23 -24°; C3-C4-S14-C15 133°	8.0

C=C/C=C(\C(=O)c1ccc(N)cc1)[S@@](C)=O:

conformer	shape	energy above the lowest (kJ/mol)
1	C1-C2-C3-C4 179°; C3-C4-C5-O6 128°; C4-C5-C7-C8 -13°; C9-C10-N11-H23 -159°; C3-C4-S14-C15 -103°	0.0
2	C1-C2-C3-C4 180°; C3-C4-C5-O6 128°; C4-C5-C7-C8 -14°; C9-C10-N11-H23 23°; C3-C4-S14-C15 -102°	0.4
3	C1-C2-C3-C4 -178°; C3-C4-C5-O6 -127°; C4-C5-C7-C8 12°; C9-C10-N11-H23 -160°; C3-C4-S14-C15 -123°	0.7
4	C1-C2-C3-C4 -180°; C3-C4-C5-O6 -93°; C4-C5-C7-C8 -171°; C9-C10-N11-H23 -24°; C3-C4-S14-C15 132°	7.3

N#CCS(=O)(=O)NC[N+](=O)[O-]:

conformer	shape	energy above the lowest (kJ/mol)
1	C2-C3-S4-O5 168°; C3-S4-N7-C8 94°; S4-N7-C8-N9 -88°; N7-C8-N9-O10 11°	0.0
2	C2-C3-S4-O5 45°; C3-S4-N7-C8 71°; S4-N7-C8-N9 -96°; N7-C8-N9-O10 180°	2.9
3	C2-C3-S4-O5 167°; C3-S4-N7-C8 -104°; S4-N7-C8-N9 -79°; N7-C8-N9-O10 169°	4.7
4	C2-C3-S4-O5 -69°; C3-S4-N7-C8 91°; S4-N7-C8-N9 -94°; N7-C8-N9-O10 9°	9.7

O=[N+]([O-])c1ccc([C@@H]2CC[C@@H]2CCl)cc1:

conformer	shape	energy above the lowest (kJ/mol)
1	O1-N2-C4-C5 1°; C6-C7-C8-C9 -163°; C10-C11-C12-Cl13 -180°	0.0
2	O1-N2-C4-C5 0°; C6-C7-C8-C9 -13°; C10-C11-C12-Cl13 71°	1.2
3	O1-N2-C4-C5 0°; C6-C7-C8-C9 19°; C10-C11-C12-Cl13 68°	3.2
4	O1-N2-C4-C5 0°; C6-C7-C8-C9 -10°; C10-C11-C12-Cl13 -46°	4.9
5	O1-N2-C4-C5 1°; C6-C7-C8-C9 -169°; C10-C11-C12-Cl13 -40°	10.9

CC(=O)Nc1nc(C(N)=O)cs1:

conformer	shape	energy above the lowest (kJ/mol)
1	C1-C2-N4-C5 178°; C2-N4-C5-N6 180°; N6-C7-C8-N9 0°; C7-C8-N9-H17 179°	0.0
2	C1-C2-N4-C5 1°; C2-N4-C5-N6 0°; N6-C7-C8-N9 0°; C7-C8-N9-H17 180°	19.7
3	C1-C2-N4-C5 0°; C2-N4-C5-N6 179°; N6-C7-C8-N9 1°; C7-C8-N9-H17 -179°	20.3
4	C1-C2-N4-C5 -179°; C2-N4-C5-N6 0°; N6-C7-C8-N9 0°; C7-C8-N9-H17 -1°	31.8

CP(C)CC(=N)B(O)O:

conformer	shape	energy above the lowest (kJ/mol)
1	C1-P2-C4-C5 44°; P2-C4-C5-N6 88°; C4-C5-B7-O8 176°; C5-B7-O8-H19 1°; C5-B7-O9-H20 -178°; hydrogen bond O8-H···N6 2.20 Å	0.0
2	C1-P2-C4-C5 76°; P2-C4-C5-N6 -107°; C4-C5-B7-O8 -37°; C5-B7-O8-H19 -3°; C5-B7-O9-H20 -6°	17.1
3	C1-P2-C4-C5 177°; P2-C4-C5-N6 102°; C4-C5-B7-O8 -31°; C5-B7-O8-H19 180°; C5-B7-O9-H20 -7°	20.0
4	C1-P2-C4-C5 179°; P2-C4-C5-N6 99°; C4-C5-B7-O8 -14°; C5-B7-O8-H19 179°; C5-B7-O9-H20 178°	26.6
5	C1-P2-C4-C5 -168°; P2-C4-C5-N6 -85°; C4-C5-B7-O8 9°; C5-B7-O8-H19 179°; C5-B7-O9-H20 -178°	34.9